Calculated bond lengths and angles (isolated molecules, atoms numbered as in the SMILES, hydrogens last)

C[S@@](=O)C/C(=N\O)C(C)(C)C:

{"bond": "C1-S2", "length_angstrom": 1.792}
{"bond": "S2=O3", "length_angstrom": 1.483}
{"bond": "S2-C4", "length_angstrom": 1.827}
{"bond": "C4-C5", "length_angstrom": 1.499}
{"bond": "C5=N6", "length_angstrom": 1.282}
{"bond": "N6-O7", "length_angstrom": 1.409}
{"bond": "C5-C8", "length_angstrom": 1.529}
{"bond": "C8-C9", "length_angstrom": 1.530}
{"bond": "C8-C10", "length_angstrom": 1.528}
{"bond": "C8-C11", "length_angstrom": 1.534}

{"angle": "C1-S2-O3", "value_degrees": 106.8}
{"angle": "C1-S2-C4", "value_degrees": 98.2}
{"angle": "O3-S2-C4", "value_degrees": 108.5}
{"angle": "S2-C4-C5", "value_degrees": 116.9}
{"angle": "C4-C5-N6", "value_degrees": 122.0}
{"angle": "C4-C5-C8", "value_degrees": 122.5}
{"angle": "N6-C5-C8", "value_degrees": 115.5}
{"angle": "C5-N6-O7", "value_degrees": 112.9}
{"angle": "C5-C8-C9", "value_degrees": 109.8}
{"angle": "C5-C8-C10", "value_degrees": 111.1}
{"angle": "C5-C8-C11", "value_degrees": 108.7}
{"angle": "C9-C8-C10", "value_degrees": 109.0}
{"angle": "C9-C8-C11", "value_degrees": 109.2}
{"angle": "C10-C8-C11", "value_degrees": 108.9}

N#CCOC(=O)[C@@H](O)S:

{"bond": "N1#C2", "length_angstrom": 1.155}
{"bond": "C2-C3", "length_angstrom": 1.461}
{"bond": "C3-O4", "length_angstrom": 1.430}
{"bond": "O4-C5", "length_angstrom": 1.337}
{"bond": "C5=O6", "length_angstrom": 1.204}
{"bond": "C5-C7", "length_angstrom": 1.512}
{"bond": "C7-O8", "length_angstrom": 1.387}
{"bond": "C7-S9", "length_angstrom": 1.828}

{"angle": "N1-C2-C3", "value_degrees": 178.3}
{"angle": "C2-C3-O4", "value_degrees": 107.3}
{"angle": "C3-O4-C5", "value_degrees": 113.4}
{"angle": "O4-C5-O6", "value_degrees": 124.4}
{"angle": "O4-C5-C7", "value_degrees": 112.6}
{"angle": "O6-C5-C7", "value_degrees": 123.0}
{"angle": "C5-C7-O8", "value_degrees": 110.2}
{"angle": "C5-C7-S9", "value_degrees": 107.2}
{"angle": "O8-C7-S9", "value_degrees": 115.0}